Calculated positions (Å), relaxed molecules. Atoms in no particular order

atom x y z
O1 -0.315 -2.114 3.295
H2 -1.287 0.394 2.741
H3 -1.104 -2.025 3.834
P4 0.551 1.032 -3.148
C5 -0.353 -0.611 -1.369
C6 0.370 -0.867 3.283
H7 0.512 0.699 -5.230
H8 0.203 2.357 -1.588
O9 0.396 2.460 -2.545
O10 1.835 0.351 -3.028
O11 -0.641 0.187 -2.497
H12 -0.619 -1.469 1.004
O13 0.049 1.277 -4.619
O14 -0.127 1.435 -0.109
H15 0.444 -0.443 4.286
C16 -0.304 0.118 2.352
H17 1.374 -1.085 2.928
H18 -1.138 -1.362 -1.300
H19 0.614 -1.104 -1.490
C20 -0.308 0.223 -0.096
N21 -0.433 -0.481 1.039
H22 0.284 1.028 2.255

SMILES: O=C(COP(=O)(O)O)NCCO

atom x y z
H1 -1.589 -2.862 0.699
H2 0.198 1.800 -0.164
O3 -1.341 -0.929 1.158
C4 0.122 0.806 0.265
C5 -1.717 1.270 1.847
O6 -2.030 2.612 1.485
H7 -1.139 1.163 2.759
H8 1.879 0.250 -2.659
C9 3.158 -0.448 -1.081
H10 -1.506 -2.670 -1.705
O11 4.252 -0.953 -0.959
H12 1.101 -0.936 0.857
C13 2.298 -0.687 -2.293
H14 1.455 -1.323 -2.015
H15 -3.515 2.007 2.883
H16 -3.791 1.463 1.148
H17 -1.206 -0.845 -1.610
C18 -1.442 -1.905 0.220
H19 -1.963 0.558 -0.131
C20 2.585 0.460 -0.002
H21 2.558 1.478 -0.402
C22 1.207 0.050 0.419
C23 -1.381 -1.783 -1.106
H24 3.279 0.437 0.836
C25 -3.091 1.751 1.922
H26 2.883 -1.173 -3.068
C27 -1.261 0.411 0.696

SMILES: C=CO[C@H](/C=C/CC(C)=O)[C@@H]1CO1

atom x y z
H1 2.804 -0.826 -1.373
C2 -0.629 0.149 0.339
H3 -1.837 1.661 1.228
H4 -0.303 -1.532 1.593
O5 1.953 -2.289 0.581
C6 -1.937 0.636 0.879
C7 -0.093 0.965 -0.784
H8 -2.691 0.627 0.096
C9 0.055 -0.918 0.778
C10 1.863 -0.506 -0.948
C11 1.340 -1.318 0.172
O12 -0.702 1.942 -1.187
C13 1.189 0.562 -1.394
Cl14 -2.552 -0.335 2.229
H15 1.541 1.179 -2.209

SMILES: O=C1C=CC(=O)C(CCl)=C1

atom x y z
C1 -2.115 -2.103 0.553
C2 0.144 0.155 -1.514
H3 1.471 -0.692 0.695
H4 -0.524 6.647 0.115
H5 -0.090 -2.175 -2.708
O6 1.506 -0.069 -1.844
H7 -3.115 -2.509 0.530
H8 -2.285 -1.061 -1.304
C9 0.001 1.583 -1.079
H10 -0.468 -0.004 -2.410
H11 -1.628 -4.192 4.323
C12 1.791 -1.188 -2.559
C13 -0.347 -0.775 -0.425
O14 -1.835 -3.226 2.578
H15 1.367 -2.964 -3.533
C16 0.520 6.348 0.191
C17 0.465 -1.088 0.656
H18 2.845 -1.212 -2.794
H19 -0.998 1.873 -0.778
C20 -1.020 -3.560 3.684
H21 1.113 7.017 -0.429
H22 0.834 6.476 1.225
H23 -0.717 -2.669 4.235
H24 -0.131 -4.110 3.369
H25 0.666 -2.145 2.504
H26 1.996 2.166 -1.323
C27 1.002 2.469 -1.025
C28 0.690 4.963 -0.235
C29 0.959 -2.151 -2.953
C30 -1.288 -2.419 1.631
C31 0.821 3.815 -0.592
C32 0.009 -1.912 1.682
C33 -1.641 -1.292 -0.464

SMILES: C=CO[C@H](/C=C/C#CC)c1ccc(OC)cc1

atom x y z
C1 -1.457 -0.678 -0.379
H2 -0.481 1.209 -0.615
O3 -1.227 -1.824 -0.066
C4 -2.564 -0.313 -1.329
H5 1.647 1.960 0.682
H6 -3.220 -1.163 -1.484
H7 3.040 -1.649 -0.619
O8 2.548 -1.321 0.144
H9 0.519 -0.772 1.483
C10 -0.636 0.470 0.172
C11 1.533 -0.585 -0.348
H12 2.402 0.828 1.810
C13 1.451 1.169 1.405
C14 0.690 0.015 0.750
H15 0.861 1.589 2.218
H16 -2.114 -0.023 -2.281
H17 -1.233 0.956 0.949
H18 -3.128 0.544 -0.961
O19 1.368 -0.415 -1.529

SMILES: CC(=O)C[C@H](C)C(=O)O

atom x y z
H1 0.977 -2.076 -3.180
C2 0.190 0.978 -1.926
C3 0.607 -1.349 -2.475
C4 -0.833 -0.600 2.134
H5 -0.628 1.554 5.827
S6 -1.257 0.880 4.862
H7 0.014 -2.769 -0.993
C8 0.664 0.001 -2.787
O9 1.628 -0.476 -4.824
C10 -0.341 0.587 -0.706
H11 0.551 2.087 3.778
N12 1.233 0.407 -4.077
O13 1.277 1.603 -4.325
C14 0.067 -1.721 -1.254
H15 -1.334 -1.063 2.978
C16 -0.950 -1.213 0.940
C17 -0.100 1.245 3.597
H18 -0.746 1.335 -0.039
C19 -0.394 -0.764 -0.342
C20 -0.040 0.574 2.433
H21 0.675 0.918 1.698
H22 -1.487 -2.153 0.908
H23 0.231 2.015 -2.221

SMILES: O=[N+]([O-])c1ccc(/C=C\C=C/S)cc1